## Computed reaction enthalpies from bond strengths (gas phase, 298.15 K, bond dissociation enthalpies in kJ/mol, ±2 kJ/mol)

C#CCC(C=O)OC + hydrogen sulfide (S) → COC(S)C=O + propyne (C#CC)
Broken: C-C in C#CCC(C=O)OC 258.7, S-H in hydrogen sulfide (S) 380.5
Formed: C-S in COC(S)C=O 247.4, C-H in propyne (C#CC) 382.9
ΔH = 639.2 - 630.3 = 8.9 kJ/mol

C=CCC(C)C=O + hydrogen chloride (Cl) → C=CCC(C=O)CCl + hydrogen ([H][H])
Broken: C-H in C=CCC(C)C=O 426.6, Cl-H in hydrogen chloride (Cl) 431.1
Formed: C-Cl in C=CCC(C=O)CCl 354.7, H-H in hydrogen ([H][H]) 435.4
ΔH = 857.7 - 790.1 = 67.6 kJ/mol

C=CCC(C=O)C(=C)C + bromine (BrBr) → C=CCC(Br)C(=C)C + O=CBr
Broken: C-C in C=CCC(C=O)C(=C)C 294.1, Br-Br in bromine (BrBr) 192.5
Formed: C-Br in C=CCC(Br)C(=C)C 247.3, C-Br in O=CBr 283.1
ΔH = 486.6 - 530.4 = -43.8 kJ/mol